Enthalpies of homolysis (computed, gas phase, 298.15 K, ±0.5 kcal/mol):

**CC(=O)NC1COC(S(C)(=O)=O)C1**

| bond | radicals formed | enthalpy of homolysis (kcal/mol) |
| --- | --- | --- |
| C-C | [CH3] + CS(=O)(=O)C1CC(N[C]=O)CO1 | 89.6 |
| C-N | C[C]=O + CS(=O)(=O)C1CC([NH])CO1 | 99.4 |
| C-N | CC([NH])=O + CS(=O)(=O)C1C[CH]CO1 | 97.6 |
| C-S | CC(=O)NC1C[CH]OC1 + C[S](=O)=O | 70.9 |
| C-S | CC(=O)NC1COC([S](=O)=O)C1 + [CH3] | 72.0 |
| C-H | [CH2]C(=O)NC1COC(S(C)(=O)=O)C1 + [H] | 98.4 |
| N-H | CC(=O)[N]C1COC(S(C)(=O)=O)C1 + [H] | 110.4 |
| C-H | CC(=O)N[C]1COC(S(C)(=O)=O)C1 + [H] | 96.2 |
| C-H | CC(=O)NC1[CH]OC(S(C)(=O)=O)C1 + [H] | 96.3 |
| C-H | CC(=O)NC1CO[C](S(C)(=O)=O)C1 + [H] | 94.6 |
| C-H | [CH2]S(=O)(=O)C1CC(NC(C)=O)CO1 + [H] | 104.9 |
| C-H | CC(=O)NC1[CH]C(S(C)(=O)=O)OC1 + [H] | 99.5 |

**CC(=O)NC1COC(S)C1**

| bond | radicals formed | enthalpy of homolysis (kcal/mol) |
| --- | --- | --- |
| C-C | [CH3] + O=[C]NC1COC(S)C1 | 88.7 |
| C-N | C[C]=O + [NH]C1COC(S)C1 | 97.5 |
| C-N | CC([NH])=O + SC1C[CH]CO1 | 94.8 |
| C-S | CC(=O)NC1C[CH]OC1 + [SH] | 71.8 |
| C-H | [CH2]C(=O)NC1COC(S)C1 + [H] | 98.4 |
| N-H | CC(=O)[N]C1COC(S)C1 + [H] | 107.7 |
| C-H | CC(=O)N[C]1COC(S)C1 + [H] | 94.7 |
| C-H | CC(=O)NC1[CH]OC(S)C1 + [H] | 94.6 |
| C-H | CC(=O)NC1CO[C](S)C1 + [H] | 92.1 |
| S-H | CC(=O)NC1COC([S])C1 + [H] | 87.9 |
| C-H | CC(=O)NC1[CH]C(S)OC1 + [H] | 98.9 |

**CC(=O)OC1CC(C(C)=O)CO1**

| bond | radicals formed | enthalpy of homolysis (kcal/mol) |
| --- | --- | --- |
| C-C | [CH3] + CC(=O)C1COC(O[C]=O)C1 | 93.3 |
| C-O | C[C]=O + CC(=O)C1COC([O])C1 | 97.7 |
| C-O | CC([O])=O + CC(=O)C1C[CH]OC1 | 90.7 |
| C-C | CC(=O)OC1C[CH]CO1 + C[C]=O | 81.3 |
| C-C | CC(=O)OC1CC([C]=O)CO1 + [CH3] | 84.9 |
| C-H | [CH2]C(=O)OC1CC(C(C)=O)CO1 + [H] | 98.9 |
| C-H | CC(=O)O[C]1CC(C(C)=O)CO1 + [H] | 98.9 |
| C-H | CC(=O)OC1[CH]C(C(C)=O)CO1 + [H] | 100.0 |
| C-H | CC(=O)OC1C[C](C(C)=O)CO1 + [H] | 88.9 |
| C-H | [CH2]C(=O)C1COC(OC(C)=O)C1 + [H] | 96.5 |
| C-H | CC(=O)OC1CC(C(C)=O)[CH]O1 + [H] | 94.4 |

**CC(=O)OC1CC(C)CO1**

| bond | radicals formed | enthalpy of homolysis (kcal/mol) |
| --- | --- | --- |
| C-C | [CH3] + CC1COC(O[C]=O)C1 | 92.6 |
| C-O | C[C]=O + CC1COC([O])C1 | 97.5 |
| C-O | CC([O])=O + CC1C[CH]OC1 | 90.2 |
| C-C | CC(=O)OC1C[CH]CO1 + [CH3] | 88.3 |
| C-H | [CH2]C(=O)OC1CC(C)CO1 + [H] | 98.6 |
| C-H | CC(=O)O[C]1CC(C)CO1 + [H] | 98.4 |
| C-H | CC(=O)OC1[CH]C(C)CO1 + [H] | 99.4 |
| C-H | C[C]1COC(OC(C)=O)C1 + [H] | 96.7 |
| C-H | [CH2]C1COC(OC(C)=O)C1 + [H] | 101.5 |
| C-H | CC(=O)OC1CC(C)[CH]O1 + [H] | 95.5 |